Enthalpies of homolysis, calculated (isolated molecules, 298.15 K, machine-learned potential, ±2 kJ/mol)

**C=CCCC(C)C1CC1**

bond	radicals formed	enthalpy of homolysis (kJ/mol)
C-C	vinyl radical, [CH]=C + [CH2]CC(C)C1CC1	418.8
C-C	allyl radical, [CH2]C=C + [CH2]C(C)C1CC1	312.4
C-C	[CH2]CC=C + C[CH]C1CC1	361.8
C-C	C=CCC[CH]C1CC1 + methyl radical, [CH3]	363.5
C-C	C=CCC[CH]C + [CH]1CC1	406.9
C-H	[CH]=CCCC(C)C1CC1 + hydrogen atom, [H]	464.1
C-H	C=[C]CCC(C)C1CC1 + hydrogen atom, [H]	449.5
C-H	C=C[CH]CC(C)C1CC1 + hydrogen atom, [H]	358.8
C-H	C=CC[CH]C(C)C1CC1 + hydrogen atom, [H]	415.8
C-H	C=CCC[C](C)C1CC1 + hydrogen atom, [H]	400.5
C-H	[CH2]C(CCC=C)C1CC1 + hydrogen atom, [H]	425.5
C-H	C=CCCC(C)[C]1CC1 + hydrogen atom, [H]	444.3
C-H	C=CCCC(C)C1[CH]C1 + hydrogen atom, [H]	454.3

**COCOCc1ccc(Cl)cc1**

bond	radicals formed	enthalpy of homolysis (kJ/mol)
C-O	methyl radical, [CH3] + [O]COCc1ccc(Cl)cc1	347.9
C-O	methoxy radical, C[O] + [CH2]OCc1ccc(Cl)cc1	373.9
C-O	[CH2]OC + [O]Cc1ccc(Cl)cc1	372.6
C-O	COC[O] + [CH2]c1ccc(Cl)cc1	302.2
C-C	[CH2]OCOC + Clc1cc[c]cc1	420.8
C-Cl	COCOCc1cc[c]cc1 + chlorine atom, [Cl]	406.0
C-H	[CH2]OCOCc1ccc(Cl)cc1 + hydrogen atom, [H]	406.0
C-H	CO[CH]OCc1ccc(Cl)cc1 + hydrogen atom, [H]	408.5
C-H	COCO[CH]c1ccc(Cl)cc1 + hydrogen atom, [H]	349.2
C-H	COCOCc1[c]cc(Cl)cc1 + hydrogen atom, [H]	473.3
C-H	COCOCc1c[c]c(Cl)cc1 + hydrogen atom, [H]	478.4

**Sc1cc(Cl)[nH]n1**

bond	radicals formed	enthalpy of homolysis (kJ/mol)
C-S	sulfanyl radical, [SH] + Clc1c[c]n[nH]1	384.5
C-Cl	Sc1c[c][nH]n1 + chlorine atom, [Cl]	419.9
S-H	[S]c1cc(Cl)[nH]n1 + hydrogen atom, [H]	340.1
C-H	Sc1[c]c(Cl)[nH]n1 + hydrogen atom, [H]	511.8
N-H	SC1=N[N]C(Cl)=C1 + hydrogen atom, [H]	401.0